Calculated bond lengths and angles (isolated molecules, atoms numbered as in the SMILES, hydrogens last)

**NS(=O)(=O)[C@@H]1C[C@]2(S(N)(=O)=O)OCCCN[C@@H]2N1**

{"bond": "N1-S2", "length_angstrom": 1.645}
{"bond": "S2=O3", "length_angstrom": 1.430}
{"bond": "S2=O4", "length_angstrom": 1.435}
{"bond": "S2-C5", "length_angstrom": 1.806}
{"bond": "C5-C6", "length_angstrom": 1.531}
{"bond": "C6-C7", "length_angstrom": 1.528}
{"bond": "C7-S8", "length_angstrom": 1.836}
{"bond": "S8-N9", "length_angstrom": 1.636}
{"bond": "S8=O10", "length_angstrom": 1.427}
{"bond": "S8=O11", "length_angstrom": 1.429}
{"bond": "C7-O12", "length_angstrom": 1.396}
{"bond": "O12-C13", "length_angstrom": 1.440}
{"bond": "C13-C14", "length_angstrom": 1.515}
{"bond": "C14-C15", "length_angstrom": 1.524}
{"bond": "C15-N16", "length_angstrom": 1.452}
{"bond": "N16-C17", "length_angstrom": 1.440}
{"bond": "C17-N18", "length_angstrom": 1.442}
{"bond": "N18-C5", "length_angstrom": 1.439}
{"bond": "C17-C7", "length_angstrom": 1.560}

{"angle": "N1-S2-O3", "value_degrees": 109.1}
{"angle": "N1-S2-O4", "value_degrees": 106.8}
{"angle": "N1-S2-C5", "value_degrees": 102.2}
{"angle": "O3-S2-O4", "value_degrees": 120.9}
{"angle": "O3-S2-C5", "value_degrees": 106.5}
{"angle": "O4-S2-C5", "value_degrees": 109.8}
{"angle": "S2-C5-C6", "value_degrees": 111.3}
{"angle": "S2-C5-N18", "value_degrees": 111.4}
{"angle": "C6-C5-N18", "value_degrees": 105.5}
{"angle": "C5-C6-C7", "value_degrees": 104.3}
{"angle": "C6-C7-S8", "value_degrees": 109.0}
{"angle": "C6-C7-O12", "value_degrees": 109.5}
{"angle": "C6-C7-C17", "value_degrees": 103.9}
{"angle": "S8-C7-O12", "value_degrees": 108.1}

**NS(=O)(=O)[C@@H]1C[C@@]23CCCCN[C@@H]2CCN[C@@H]13**

{"bond": "N1-S2", "length_angstrom": 1.648}
{"bond": "S2=O3", "length_angstrom": 1.431}
{"bond": "S2=O4", "length_angstrom": 1.432}
{"bond": "S2-C5", "length_angstrom": 1.755}
{"bond": "C5-C6", "length_angstrom": 1.541}
{"bond": "C6-C7", "length_angstrom": 1.553}
{"bond": "C7-C8", "length_angstrom": 1.524}
{"bond": "C8-C9", "length_angstrom": 1.530}
{"bond": "C9-C10", "length_angstrom": 1.528}
{"bond": "C10-C11", "length_angstrom": 1.525}
{"bond": "C11-N12", "length_angstrom": 1.463}
{"bond": "N12-C13", "length_angstrom": 1.463}
{"bond": "C13-C14", "length_angstrom": 1.532}
{"bond": "C14-C15", "length_angstrom": 1.521}
{"bond": "C15-N16", "length_angstrom": 1.454}
{"bond": "N16-C17", "length_angstrom": 1.433}
{"bond": "C17-C5", "length_angstrom": 1.562}
{"bond": "C13-C7", "length_angstrom": 1.539}
{"bond": "C17-C7", "length_angstrom": 1.552}

{"angle": "N1-S2-O3", "value_degrees": 107.4}
{"angle": "N1-S2-O4", "value_degrees": 107.8}
{"angle": "N1-S2-C5", "value_degrees": 103.9}
{"angle": "O3-S2-O4", "value_degrees": 121.0}
{"angle": "O3-S2-C5", "value_degrees": 108.5}
{"angle": "O4-S2-C5", "value_degrees": 107.0}
{"angle": "S2-C5-C6", "value_degrees": 119.5}
{"angle": "S2-C5-C17", "value_degrees": 114.0}
{"angle": "C6-C5-C17", "value_degrees": 87.8}
{"angle": "C5-C6-C7", "value_degrees": 88.5}
{"angle": "C6-C7-C8", "value_degrees": 116.1}
{"angle": "C6-C7-C13", "value_degrees": 109.5}
{"angle": "C6-C7-C17", "value_degrees": 87.7}
{"angle": "C8-C7-C13", "value_degrees": 115.8}

**NS(=O)(=O)[C@@H]1C[C@]23CCCCN[C@@H]2CCN[C@H]13**

{"bond": "N1-S2", "length_angstrom": 1.634}
{"bond": "S2=O3", "length_angstrom": 1.430}
{"bond": "S2=O4", "length_angstrom": 1.429}
{"bond": "S2-C5", "length_angstrom": 1.775}
{"bond": "C5-C6", "length_angstrom": 1.540}
{"bond": "C6-C7", "length_angstrom": 1.551}
{"bond": "C7-C8", "length_angstrom": 1.534}
{"bond": "C8-C9", "length_angstrom": 1.534}
{"bond": "C9-C10", "length_angstrom": 1.533}
{"bond": "C10-C11", "length_angstrom": 1.523}
{"bond": "C11-N12", "length_angstrom": 1.462}
{"bond": "N12-C13", "length_angstrom": 1.453}
{"bond": "C13-C14", "length_angstrom": 1.520}
{"bond": "C14-C15", "length_angstrom": 1.516}
{"bond": "C15-N16", "length_angstrom": 1.456}
{"bond": "N16-C17", "length_angstrom": 1.457}
{"bond": "C17-C5", "length_angstrom": 1.547}
{"bond": "C13-C7", "length_angstrom": 1.532}
{"bond": "C17-C7", "length_angstrom": 1.564}

{"angle": "N1-S2-O3", "value_degrees": 107.3}
{"angle": "N1-S2-O4", "value_degrees": 106.3}
{"angle": "N1-S2-C5", "value_degrees": 107.6}
{"angle": "O3-S2-O4", "value_degrees": 121.4}
{"angle": "O3-S2-C5", "value_degrees": 105.5}
{"angle": "O4-S2-C5", "value_degrees": 108.1}
{"angle": "S2-C5-C6", "value_degrees": 121.2}
{"angle": "S2-C5-C17", "value_degrees": 118.0}
{"angle": "C6-C5-C17", "value_degrees": 89.2}
{"angle": "C5-C6-C7", "value_degrees": 87.5}
{"angle": "C6-C7-C8", "value_degrees": 111.7}
{"angle": "C6-C7-C13", "value_degrees": 119.5}
{"angle": "C6-C7-C17", "value_degrees": 88.2}
{"angle": "C8-C7-C13", "value_degrees": 110.6}

**NS(=O)(=O)[C@@H]1C[C@H]2C[C@H]21**

{"bond": "N1-S2", "length_angstrom": 1.647}
{"bond": "S2=O3", "length_angstrom": 1.429}
{"bond": "S2=O4", "length_angstrom": 1.429}
{"bond": "S2-C5", "length_angstrom": 1.764}
{"bond": "C5-C6", "length_angstrom": 1.558}
{"bond": "C6-C7", "length_angstrom": 1.525}
{"bond": "C7-C8", "length_angstrom": 1.495}
{"bond": "C8-C9", "length_angstrom": 1.499}
{"bond": "C9-C5", "length_angstrom": 1.521}
{"bond": "C9-C7", "length_angstrom": 1.526}

{"angle": "N1-S2-O3", "value_degrees": 108.1}
{"angle": "N1-S2-O4", "value_degrees": 107.3}
{"angle": "N1-S2-C5", "value_degrees": 102.3}
{"angle": "O3-S2-O4", "value_degrees": 121.3}
{"angle": "O3-S2-C5", "value_degrees": 107.5}
{"angle": "O4-S2-C5", "value_degrees": 108.7}
{"angle": "S2-C5-C6", "value_degrees": 110.8}
{"angle": "S2-C5-C9", "value_degrees": 114.3}
{"angle": "C6-C5-C9", "value_degrees": 89.7}
{"angle": "C5-C6-C7", "value_degrees": 89.1}
{"angle": "C6-C7-C8", "value_degrees": 109.6}
{"angle": "C6-C7-C9", "value_degrees": 90.8}
{"angle": "C8-C7-C9", "value_degrees": 59.5}
{"angle": "C7-C8-C9", "value_degrees": 61.3}